**Conformers, computed (gas phase, atoms numbered as in the SMILES, hydrogens last, machine-learned potential, ±0.4 kJ/mol)**

C=C(C)C=C=CO:

conformer,shape,relative energy (kJ/mol)
1,C1-C2-C4-C5 179°; C5-C6-O7-H15 -1°,0.0
2,C1-C2-C4-C5 179°; C5-C6-O7-H15 -178°,9.0
3,C1-C2-C4-C5 -6°; C5-C6-O7-H15 1°,13.1
4,C1-C2-C4-C5 1°; C5-C6-O7-H15 180°,22.6

C=C(C)C=C=CS(C)(=O)=O:

conformer,shape,relative energy (kJ/mol)
1,C1-C2-C4-C5 -178°; C5-C6-S7-C8 111°,0.0
2,C1-C2-C4-C5 -180°; C5-C6-S7-C8 -28°,1.5
3,C1-C2-C4-C5 180°; C5-C6-S7-C8 48°,3.5
4,C1-C2-C4-C5 37°; C5-C6-S7-C8 112°,12.3
5,C1-C2-C4-C5 9°; C5-C6-S7-C8 -51°,14.5

C=C(C)C=C=CSC:

conformer,shape,relative energy (kJ/mol)
1,C1-C2-C4-C5 180°; C5-C6-S7-C8 -1°,0.0
2,C1-C2-C4-C5 180°; C5-C6-S7-C8 -142°,9.7
3,C1-C2-C4-C5 9°; C5-C6-S7-C8 1°,11.9
4,C1-C2-C4-C5 0°; C5-C6-S7-C8 -3°,12.0
5,C1-C2-C4-C5 -9°; C5-C6-S7-C8 -178°,24.3